## Calculated conformers (gas phase, atoms numbered as in the SMILES, hydrogens last, machine-learned potential, ±0.004 eV)

### NCC(=O)OO

conformer	shape	ΔE (eV)
1	H7-N1-C2-C3 56°; N1-C2-C3-O4 -8°; C2-C3-O5-O6 179°; C3-O5-O6-H11 1°; hydrogen bond O6-H···O4 1.85 Å	0.000
2	H7-N1-C2-C3 -59°; N1-C2-C3-O4 -180°; C2-C3-O5-O6 180°; C3-O5-O6-H11 0°; hydrogen bond O6-H···O4 1.83 Å	0.039
3	H7-N1-C2-C3 166°; N1-C2-C3-O4 -32°; C2-C3-O5-O6 175°; C3-O5-O6-H11 3°; hydrogen bond O6-H···O4 1.85 Å	0.054

### O=C(CBr)OO

conformer	shape	ΔE (eV)
1	O1-C2-C3-Br4 78°; O1-C2-O5-O6 -1°; C2-O5-O6-H9 0°; hydrogen bond O6-H···O1 1.86 Å	0.000
2	O1-C2-C3-Br4 5°; O1-C2-O5-O6 1°; C2-O5-O6-H9 -1°; hydrogen bond O6-H···O1 1.86 Å	0.033
3	O1-C2-C3-Br4 107°; O1-C2-O5-O6 174°; C2-O5-O6-H9 101°	0.196
4	O1-C2-C3-Br4 2°; O1-C2-O5-O6 -180°; C2-O5-O6-H9 -139°	0.256